## Vibrations (calculated, gas phase, harmonic)

### C#CC/C=C\OCOc1ccccc1, C12H12O2

Vibrational wavenumbers, cm⁻¹: 5, 22, 37, 51, 97, 152, 188, 204, 272, 319, 325, 395, 418, 435, 510, 536, 548, 609, 630, 642, 650, 696, 703, 752, 767, 795, 837, 908, 921, 932, 939, 980, 989, 999, 1016, 1045, 1083, 1096, 1104, 1128, 1171, 1191, 1197, 1242, 1259, 1277, 1321, 1328, 1355, 1360, 1421, 1454, 1478, 1493, 1524, 1535, 1640, 1652, 1732, 2176, 3042, 3063, 3105, 3127, 3178, 3185, 3193, 3206, 3210, 3213, 3224, 3464
Zero-point energy: 549 kJ/mol
Entropy at 298.15 K (vibrations below 60 cm^-1 counted as 60): 483.7 J/(mol K)
Rotational constants (GHz): 1.446, 0.302, 0.271

### C#CC/C=C/OCS(C)(=O)=O, C7H10O3S

Vibrational wavenumbers, cm⁻¹: 20, 35, 51, 107, 160, 173, 184, 216, 266, 275, 312, 326, 352, 402, 448, 487, 551, 649, 653, 664, 695, 790, 797, 884, 940, 947, 964, 971, 997, 1050, 1068, 1170, 1192, 1242, 1286, 1305, 1335, 1344, 1355, 1373, 1386, 1457, 1465, 1468, 1481, 1737, 2181, 3035, 3049, 3064, 3064, 3140, 3172, 3180, 3183, 3204, 3464
Zero-point energy: 423 kJ/mol
Entropy at 298.15 K (vibrations below 60 cm^-1 counted as 60): 466.1 J/(mol K)
Rotational constants (GHz): 1.898, 0.477, 0.426